Conformers, computed (gas phase, atoms numbered as in the SMILES, hydrogens last, ±0.1 kcal/mol):

CC(=O)NCc1ccc(F)cc1:

conformer,shape,ΔE (kcal/mol)
1,C1-C2-N4-C5 -175°; C2-N4-C5-C6 89°; N4-C5-C6-C7 -75°,0.00
2,C1-C2-N4-C5 -177°; C2-N4-C5-C6 92°; N4-C5-C6-C7 107°,0.04
3,C1-C2-N4-C5 -176°; C2-N4-C5-C6 -171°; N4-C5-C6-C7 -98°,0.98
4,C1-C2-N4-C5 -11°; C2-N4-C5-C6 -82°; N4-C5-C6-C7 -176°,2.86
5,C1-C2-N4-C5 -10°; C2-N4-C5-C6 -75°; N4-C5-C6-C7 -16°,2.88

CC(=O)OCC(=O)NCC(=O)O:

conformer,shape,ΔE (kcal/mol)
1,C1-C2-O4-C5 180°; C2-O4-C5-C6 180°; O4-C5-C6-O7 179°; C5-C6-N8-C9 -180°; C6-N8-C9-C10 180°,0.00
2,C1-C2-O4-C5 175°; C2-O4-C5-C6 -85°; O4-C5-C6-O7 -97°; C5-C6-N8-C9 -160°; C6-N8-C9-C10 77°; hydrogen bond N8-H···O3 2.02 Å,0.04
3,C1-C2-O4-C5 179°; C2-O4-C5-C6 -179°; O4-C5-C6-O7 177°; C5-C6-N8-C9 172°; C6-N8-C9-C10 -102°,0.95
4,C1-C2-O4-C5 180°; C2-O4-C5-C6 -176°; O4-C5-C6-O7 178°; C5-C6-N8-C9 170°; C6-N8-C9-C10 -84°,1.01
5,C1-C2-O4-C5 -177°; C2-O4-C5-C6 -89°; O4-C5-C6-O7 -121°; C5-C6-N8-C9 -179°; C6-N8-C9-C10 172°; hydrogen bond N8-H···O3 2.10 Å,1.09

CC(=O)OCC(=O)NCC1CC1:

conformer,shape,ΔE (kcal/mol)
1,C1-C2-O4-C5 -180°; C2-O4-C5-C6 178°; O4-C5-C6-O7 178°; C5-C6-N8-C9 178°; C6-N8-C9-C10 -95°,0.00
2,C1-C2-O4-C5 -175°; C2-O4-C5-C6 -88°; O4-C5-C6-O7 -119°; C5-C6-N8-C9 177°; C6-N8-C9-C10 -92°; hydrogen bond N8-H···O3 2.05 Å,0.26
3,C1-C2-O4-C5 -178°; C2-O4-C5-C6 -177°; O4-C5-C6-O7 178°; C5-C6-N8-C9 176°; C6-N8-C9-C10 -91°,0.30
4,C1-C2-O4-C5 -176°; C2-O4-C5-C6 -88°; O4-C5-C6-O7 -122°; C5-C6-N8-C9 176°; C6-N8-C9-C10 -83°; hydrogen bond N8-H···O3 2.06 Å,0.42
5,C1-C2-O4-C5 179°; C2-O4-C5-C6 -92°; O4-C5-C6-O7 175°; C5-C6-N8-C9 179°; C6-N8-C9-C10 -140°,0.63